Computed conformers of CS(=O)(=O)[C@@H](Br)CC[SiH3] (gas phase, atoms numbered as in the SMILES, hydrogens last, ±0.4 kJ/mol)

| conformer | shape | relative energy (kJ/mol) |
| --- | --- | --- |
| 1 | C1-S2-C5-Br6 56°; S2-C5-C7-C8 171°; C5-C7-C8-Si9 -180° | 0.0 |
| 2 | C1-S2-C5-Br6 55°; S2-C5-C7-C8 175°; C5-C7-C8-Si9 -63° | 1.8 |
| 3 | C1-S2-C5-Br6 -62°; S2-C5-C7-C8 166°; C5-C7-C8-Si9 179° | 2.2 |
| 4 | C1-S2-C5-Br6 64°; S2-C5-C7-C8 -65°; C5-C7-C8-Si9 -177° | 3.0 |
| 5 | C1-S2-C5-Br6 47°; S2-C5-C7-C8 68°; C5-C7-C8-Si9 175° | 4.4 |